Computed conformers (isolated molecules, atoms numbered as in the SMILES, hydrogens last, ±0.4 kJ/mol):

**C#C[C@@H]1C[C@]2(CSc3ccnnc3)CC[C@@H]2CN1**

conformer	shape	ΔE (kJ/mol)
1	C4-C5-C6-S7 177°; C5-C6-S7-C8 -90°; C6-S7-C8-C9 -6°	0.00
2	C4-C5-C6-S7 64°; C5-C6-S7-C8 175°; C6-S7-C8-C9 -176°; C2 on C3 equatorial; C6 on C5 axial; C14 on C5 axial; C15 on C16 axial	1.77
3	C4-C5-C6-S7 -63°; C5-C6-S7-C8 -173°; C6-S7-C8-C9 176°	2.88
4	C4-C5-C6-S7 53°; C5-C6-S7-C8 79°; C6-S7-C8-C9 29°; C2 on C3 equatorial; C6 on C5 axial; C14 on C5 axial; C15 on C16 axial	2.99

**C#C[C@@H]1C[C@]2(CSc3ccnnc3)CC[C@H]2CN1**

conformer	shape	ΔE (kJ/mol)
1	C4-C5-C6-S7 -68°; C5-C6-S7-C8 -178°; C6-S7-C8-C9 -2°; C2 on C3 equatorial; C6 on C5 axial; C14 on C5 equatorial; C15 on C16 equatorial	0.00
2	C4-C5-C6-S7 -69°; C5-C6-S7-C8 180°; C6-S7-C8-C9 1°; C2 on C3 equatorial; C6 on C5 axial; C14 on C5 equatorial; C15 on C16 equatorial	0.07
3	C4-C5-C6-S7 -71°; C5-C6-S7-C8 93°; C6-S7-C8-C9 40°; C2 on C3 equatorial; C6 on C5 axial; C14 on C5 equatorial; C15 on C16 equatorial	3.46
4	C4-C5-C6-S7 -71°; C5-C6-S7-C8 94°; C6-S7-C8-C9 -134°; C2 on C3 equatorial; C6 on C5 axial; C14 on C5 equatorial; C15 on C16 equatorial	4.39
5	C4-C5-C6-S7 -71°; C5-C6-S7-C8 -93°; C6-S7-C8-C9 145°; C2 on C3 equatorial; C6 on C5 axial; C14 on C5 equatorial; C15 on C16 equatorial	6.01

**CN(C)c1ccc(C(=O)Cc2nccn2CO)cn1**

conformer	shape	ΔE (kJ/mol)
1	C1-N2-C4-C5 170°; C6-C7-C8-O9 -167°; C7-C8-C10-C11 -89°; C8-C10-C11-N12 97°; C14-N15-C16-O17 -90°; hydrogen bond O17-H···O9 1.90 Å	0.00
2	C1-N2-C4-C5 -9°; C6-C7-C8-O9 8°; C7-C8-C10-C11 -91°; C8-C10-C11-N12 97°; C14-N15-C16-O17 -89°; hydrogen bond O17-H···O9 1.89 Å	0.00
3	C1-N2-C4-C5 -172°; C6-C7-C8-O9 -4°; C7-C8-C10-C11 77°; C8-C10-C11-N12 -121°; C14-N15-C16-O17 -136°; hydrogen bond O17-H···O9 1.90 Å	5.62
4	C1-N2-C4-C5 11°; C6-C7-C8-O9 -171°; C7-C8-C10-C11 -80°; C8-C10-C11-N12 104°; C14-N15-C16-O17 94°	16.38
5	C1-N2-C4-C5 -171°; C6-C7-C8-O9 -3°; C7-C8-C10-C11 -169°; C8-C10-C11-N12 109°; C14-N15-C16-O17 107°	20.68

**NC[C@@]12CCC[C@]1(C(N)=O)NCNC2**

conformer	shape	ΔE (kJ/mol)
1	H15-N1-C2-C3 89°; N1-C2-C3-C4 -166°; C6-C7-C8-N9 -101°; C7-C8-N9-H25 168°; C2 on C3 axial; C4 on C3 equatorial; C6 on C7 axial; C8 on C7 equatorial	0.00
2	H15-N1-C2-C3 168°; N1-C2-C3-C4 56°; C6-C7-C8-N9 -103°; C7-C8-N9-H25 10°; C2 on C3 axial; C4 on C3 equatorial; C6 on C7 axial; C8 on C7 equatorial	3.84
3	H15-N1-C2-C3 -159°; N1-C2-C3-C4 60°; C6-C7-C8-N9 -100°; C7-C8-N9-H25 5°; C2 on C3 equatorial; C4 on C3 axial; C6 on C7 equatorial; C8 on C7 axial	6.85
4	H15-N1-C2-C3 147°; N1-C2-C3-C4 -49°; C6-C7-C8-N9 23°; C7-C8-N9-H25 169°; C2 on C3 axial; C4 on C3 equatorial; C6 on C7 axial; C8 on C7 equatorial; hydrogen bond N1-H···O10 2.21 Å	8.74
5	H15-N1-C2-C3 165°; N1-C2-C3-C4 61°; C6-C7-C8-N9 33°; C7-C8-N9-H25 -176°; C2 on C3 axial; C4 on C3 equatorial; C6 on C7 axial; C8 on C7 equatorial	12.10

**CSCC(=O)C(=O)CN(C)C**

conformer	shape	ΔE (kJ/mol)
1	C1-S2-C3-C4 62°; S2-C3-C4-O5 -108°; C3-C4-C6-O7 36°; C4-C6-C8-N9 64°; C6-C8-N9-C10 78°	0.00
2	C1-S2-C3-C4 -71°; S2-C3-C4-O5 98°; C3-C4-C6-O7 -27°; C4-C6-C8-N9 178°; C6-C8-N9-C10 70°	6.72
3	C1-S2-C3-C4 -73°; S2-C3-C4-O5 98°; C3-C4-C6-O7 -26°; C4-C6-C8-N9 179°; C6-C8-N9-C10 65°	7.87
4	C1-S2-C3-C4 73°; S2-C3-C4-O5 -97°; C3-C4-C6-O7 25°; C4-C6-C8-N9 179°; C6-C8-N9-C10 72°	8.18
5	C1-S2-C3-C4 -106°; S2-C3-C4-O5 -106°; C3-C4-C6-O7 24°; C4-C6-C8-N9 178°; C6-C8-N9-C10 72°	11.81

**CS(=O)(=O)[C@H]1CC[C@@H](S)CC1**

conformer	shape	ΔE (kJ/mol)
1	C1-S2-C5-C6 -63°; C7-C8-S9-H21 -175°; S2 on C5 equatorial; S9 on C8 axial	0.00
2	C1-S2-C5-C6 175°; C7-C8-S9-H21 62°; S2 on C5 equatorial; S9 on C8 axial	0.93
3	C1-S2-C5-C6 -64°; C7-C8-S9-H21 63°; S2 on C5 equatorial; S9 on C8 axial	2.59
4	C1-S2-C5-C6 62°; C7-C8-S9-H21 -177°; S2 on C5 equatorial; S9 on C8 axial	3.06
5	C1-S2-C5-C6 66°; C7-C8-S9-H21 -59°; S2 on C5 axial; S9 on C8 equatorial	6.24